## Electron affinities of radicals (calculated, gas phase, 298.15 K, ±0.5 kcal/mol)

radical: anion; electron affinity (kcal/mol)
CC1([NH])CC(NN)N1: CC1([NH-])CC(NN)N1; 33.6
CC1(N)CC([N]N)N1: CC1(N)CC([N-]N)N1; 10.7
CC1(N)CC(N[NH])N1: CC1(N)CC(N[NH-])N1; 8.0
CC1(N)CC(NN)[N]1: CC1(N)CC(NN)[N-]1; 31.9